Reaction enthalpies from bond strengths (computed, gas phase, 298.15 K, bond dissociation enthalpies in kJ/mol, machine-learned potential, ±1.9 kJ/mol)

N#CCC1C=CC1 + O (water) → N#CCO + C1=CCC1
Broken: C-C in N#CCC1C=CC1 313, O-H in O (water) 496
Formed: C-O in N#CCO 348, C-H in C1=CCC1 380
ΔH = 809 - 728 = 81 kJ/mol